## Bond lengths and angles, calculated (isolated molecules, atoms numbered as in the SMILES, hydrogens last)

### CC(=O)OC(=N)C[Si](C)(C)C

bond: length (Å)
C1-C2: 1.499
C2=O3: 1.202
C2-O4: 1.359
O4-C5: 1.412
C5=N6: 1.258
C5-C7: 1.486
C7-Si8: 1.896
Si8-C9: 1.861
Si8-C10: 1.868
Si8-C11: 1.866
C1-H12: 1.087
C1-H13: 1.089
C1-H14: 1.084
N6-H15: 1.014
C7-H16: 1.090
C7-H17: 1.089
C9-H18: 1.091
C9-H19: 1.091
C9-H20: 1.091
C10-H21: 1.091
C10-H22: 1.091
C10-H23: 1.091
C11-H24: 1.091
C11-H25: 1.091
C11-H26: 1.091

angle: value (degrees)
C1-C2-O3: 125.2
C1-C2-O4: 109.6
O3-C2-O4: 125.2
C2-O4-C5: 123.1
O4-C5-N6: 127.3
O4-C5-C7: 108.3
N6-C5-C7: 124.4
C5-C7-Si8: 111.1
C7-Si8-C9: 108.2
C7-Si8-C10: 109.2
C7-Si8-C11: 107.8
C9-Si8-C10: 110.2
C9-Si8-C11: 111.0
C10-Si8-C11: 110.3

### CSC(=O)CC(=O)Cc1ccccc1

bond: length (Å)
C1-S2: 1.797
S2-C3: 1.759
C3=O4: 1.210
C3-C5: 1.515
C5-C6: 1.526
C6=O7: 1.208
C6-C8: 1.515
C8-C9: 1.509
C9:C10: 1.395
C10:C11: 1.390
C11:C12: 1.391
C12:C13: 1.390
C13:C14: 1.391
C14:C9: 1.394
C1-H15: 1.085
C1-H16: 1.086
C1-H17: 1.085
C5-H18: 1.087
C5-H19: 1.091
C8-H20: 1.090
C8-H21: 1.088
C10-H22: 1.083
C11-H23: 1.081
C12-H24: 1.081
C13-H25: 1.081
C14-H26: 1.082

angle: value (degrees)
C1-S2-C3: 98.8
S2-C3-O4: 123.2
S2-C3-C5: 113.3
O4-C3-C5: 123.5
C3-C5-C6: 111.6
C5-C6-O7: 120.3
C5-C6-C8: 117.3
O7-C6-C8: 122.4
C6-C8-C9: 110.8
C8-C9-C10: 119.9
C8-C9-C14: 121.0
C10-C9-C14: 119.1
C9-C10-C11: 120.5
C10-C11-C12: 120.1

### CO[C@H]1[C@H]2CSCS[C@H]2CC[C@H]1B(O)O

bond: length (Å)
C1-O2: 1.415
O2-C3: 1.426
C3-C4: 1.539
C4-C5: 1.526
C5-S6: 1.815
S6-C7: 1.816
C7-S8: 1.796
S8-C9: 1.829
C9-C10: 1.527
C10-C11: 1.523
C11-C12: 1.531
C12-B13: 1.590
B13-O14: 1.360
B13-O15: 1.364
C12-C3: 1.526
C9-C4: 1.536
C1-H16: 1.093
C1-H17: 1.092
C1-H18: 1.086
C3-H19: 1.100
C4-H20: 1.093
C5-H21: 1.089
C5-H22: 1.088
C7-H23: 1.088
C7-H24: 1.088
C9-H25: 1.093
C10-H26: 1.092
C10-H27: 1.092
C11-H28: 1.095
C11-H29: 1.089
C12-H30: 1.098
O14-H31: 0.966
O15-H32: 0.960

angle: value (degrees)
C1-O2-C3: 114.3
O2-C3-C4: 112.1
O2-C3-C12: 107.8
C4-C3-C12: 114.2
C3-C4-C5: 114.2
C3-C4-C9: 109.4
C5-C4-C9: 111.8
C4-C5-S6: 110.9
C5-S6-C7: 99.3
S6-C7-S8: 113.8
C7-S8-C9: 100.5
S8-C9-C10: 106.8
S8-C9-C4: 112.1
C10-C9-C4: 112.8